## Enthalpies of homolysis, calculated (isolated molecules, 298.15 K, some bonds left out, machine-learned potential, ±1.8 kJ/mol)

### CCC#CCC(=O)OC

bond  radicals formed           enthalpy of homolysis (kJ/mol)
C-C   [CH3] + [CH2]C#CCC(=O)OC  329.7
C-C   [CH2]C + [C]#CCC(=O)OC    522.4
C-C   [C]#CCC + [CH2]C(=O)OC    494.7
C-C   [CH2]C#CCC + CO[C]=O      334.4
C-O   CCC#CC[C]=O + C[O]        417.5
C-O   CCC#CCC([O])=O + [CH3]    365.1
C-H   [CH2]CC#CCC(=O)OC + [H]   428.2
C-H   C[CH]C#CCC(=O)OC + [H]    370.5
C-H   CCC#C[CH]C(=O)OC + [H]    352.8
C-H   [CH2]OC(=O)CC#CCC + [H]   416.4

### CC(C)(O)CCO

bond  radicals formed         enthalpy of homolysis (kJ/mol)
C-C   [CH3] + C[C](O)CCO      352.7
C-O   C[C](C)CCO + [OH]       409.0
C-C   C[C](C)O + [CH2]CO      364.0
C-C   [CH2]C(C)(C)O + [CH2]O  369.9
C-O   [CH2]CC(C)(C)O + [OH]   397.8
C-H   [CH2]C(C)(O)CCO + [H]   429.1
O-H   CC(C)([O])CCO + [H]     446.6
C-H   CC(C)(O)[CH]CO + [H]    422.1
C-H   CC(C)(O)C[CH]O + [H]    388.6
O-H   CC(C)(O)CC[O] + [H]     442.1

### N#CNNC1CS1

bond  radicals formed      enthalpy of homolysis (kJ/mol)
C-N   [C]#N + [NH]NC1CS1   396.2
C-N   N#CN[NH] + [CH]1CS1  310.8
N-H   N#C[N]NC1CS1 + [H]   324.5
N-H   N#CN[N]C1CS1 + [H]   340.5
C-H   N#CNN[C]1CS1 + [H]   424.9
C-H   N#CNNC1[CH]S1 + [H]  412.8

### OCCCCCCl

bond  radicals formed      enthalpy of homolysis (kJ/mol)
C-O   [OH] + [CH2]CCCCCl   394.2
C-C   [CH2]O + [CH2]CCCCl  360.9
C-C   [CH2]CO + [CH2]CCCl  375.0
C-C   [CH2]CCO + [CH2]CCl  373.2
C-C   [CH2]CCCO + [CH2]Cl  372.0
C-Cl  [CH2]CCCCO + [Cl]    356.8
C-H   O[CH]CCCCCl + [H]    397.8
C-H   OC[CH]CCCCl + [H]    417.6
C-H   OCC[CH]CCCl + [H]    407.9
C-H   OCCC[CH]CCl + [H]    409.7
C-H   OCCCC[CH]Cl + [H]    408.4

### C=CC(C)CS

bond  radicals formed      enthalpy of homolysis (kJ/mol)
C-C   [CH]=C + C[CH]CS     411.7
C-C   C=C[CH]CS + [CH3]    313.4
C-C   C=C[CH]C + [CH2]S    285.7
C-S   [CH2]C(C)C=C + [SH]  316.9
C-H   [CH]=CC(C)CS + [H]   466.2
C-H   C=[C]C(C)CS + [H]    452.0
C-H   C=C[C](C)CS + [H]    347.5
C-H   [CH2]C(C=C)CS + [H]  427.0
C-H   C=CC(C)[CH]S + [H]   391.8
S-H   C=CC(C)C[S] + [H]    365.8

### O=Cc1cccnc1F

bond  radicals formed       enthalpy of homolysis (kJ/mol)
C-C   [CH]=O + Fc1[c]cccn1  414.3
C-F   O=Cc1[c]nccc1 + [F]   523.1
C-H   O=[C]c1cccnc1F + [H]  386.2
C-H   O=Cc1[c]ccnc1F + [H]  482.3
C-H   O=Cc1c[c]cnc1F + [H]  480.8
C-H   O=Cc1cc[c]nc1F + [H]  456.0

### Fc1cc(Cl)co1

bond  radicals formed       enthalpy of homolysis (kJ/mol)
C-F   [F] + Clc1c[c]oc1     545.7
C-Cl  Fc1c[c]co1 + [Cl]     419.9
C-H   Fc1[c]c(Cl)co1 + [H]  516.3
C-H   Fc1cc(Cl)[c]o1 + [H]  514.1

### C=CN1CC(S)CC1=O

bond  radicals formed           enthalpy of homolysis (kJ/mol)
C-N   [CH]=C + O=C1CC(S)C[N]1   462.8
C-S   C=CN1C[CH]CC1=O + [SH]    299.9
C-H   [CH]=CN1CC(S)CC1=O + [H]  472.2
C-H   C=[C]N1CC(S)CC1=O + [H]   467.5
C-H   C=CN1[CH]C(S)CC1=O + [H]  386.0
C-H   C=CN1C[C](S)CC1=O + [H]   385.8
S-H   C=CN1CC([S])CC1=O + [H]   367.2
C-H   C=CN1CC(S)[CH]C1=O + [H]  392.2